Conformers, calculated (gas phase, atoms numbered as in the SMILES, hydrogens last, from a machine-learned potential, ±0.004 eV)

**FC(F)(F)O[C@@H]1C[C@@H]2COCC[C@@]23CCCCN[C@H]3C1**

| conformer | shape | energy above the lowest (eV) |
| --- | --- | --- |
| 1 | F1-C2-O5-C6 -57°; C2-O5-C6-C7 -136° | 0.000 |
| 2 | F1-C2-O5-C6 177°; C2-O5-C6-C7 -105° | 0.003 |
| 3 | F1-C2-O5-C6 -43°; C2-O5-C6-C7 -69° | 0.040 |
| 4 | F1-C2-O5-C6 -176°; C2-O5-C6-C7 -139° | 0.054 |
| 5 | F1-C2-O5-C6 59°; C2-O5-C6-C7 -86° | 0.066 |

**FC(F)(F)O[C@@H]1C[C@H]2COCC[C@@]23CCCCN[C@@H]3C1**

| conformer | shape | energy above the lowest (eV) |
| --- | --- | --- |
| 1 | F1-C2-O5-C6 56°; C2-O5-C6-C7 -99° | 0.000 |
| 2 | F1-C2-O5-C6 -63°; C2-O5-C6-C7 -100° | 0.026 |
| 3 | F1-C2-O5-C6 -71°; C2-O5-C6-C7 -166° | 0.051 |
| 4 | F1-C2-O5-C6 77°; C2-O5-C6-C7 82° | 0.123 |

**CCC(=O)O[C@@H](C)C[N+](=O)[O-]**

| conformer | shape | energy above the lowest (eV) |
| --- | --- | --- |
| 1 | C1-C2-C3-O4 -4°; C2-C3-O5-C6 176°; C3-O5-C6-C7 164°; O5-C6-C8-N9 -54°; C6-C8-N9-O10 91° | 0.000 |
| 2 | C1-C2-C3-O4 -2°; C2-C3-O5-C6 177°; C3-O5-C6-C7 83°; O5-C6-C8-N9 60°; C6-C8-N9-O10 -131° | 0.001 |
| 3 | C1-C2-C3-O4 103°; C2-C3-O5-C6 177°; C3-O5-C6-C7 162°; O5-C6-C8-N9 -57°; C6-C8-N9-O10 92° | 0.022 |
| 4 | C1-C2-C3-O4 -2°; C2-C3-O5-C6 -178°; C3-O5-C6-C7 160°; O5-C6-C8-N9 -175°; C6-C8-N9-O10 120° | 0.037 |
| 5 | C1-C2-C3-O4 -1°; C2-C3-O5-C6 -180°; C3-O5-C6-C7 82°; O5-C6-C8-N9 179°; C6-C8-N9-O10 -63° | 0.049 |

**C=C/C=C(\CCl)C(=O)c1ccncc1**

| conformer | shape | energy above the lowest (eV) |
| --- | --- | --- |
| 1 | C1-C2-C3-C4 178°; C3-C4-C5-Cl6 90°; C3-C4-C7-O8 154°; C4-C7-C9-C10 -40° | 0.000 |
| 2 | C1-C2-C3-C4 178°; C3-C4-C5-Cl6 98°; C3-C4-C7-O8 152°; C4-C7-C9-C10 -37° | 0.002 |
| 3 | C1-C2-C3-C4 -39°; C3-C4-C5-Cl6 100°; C3-C4-C7-O8 151°; C4-C7-C9-C10 148° | 0.097 |
| 4 | C1-C2-C3-C4 -178°; C3-C4-C5-Cl6 -113°; C3-C4-C7-O8 30°; C4-C7-C9-C10 -142° | 0.130 |

**CO[C@@H]1C[C@@H](C(C)(C)C)C[C@@H](C(=O)[C@@H]2CCCS2)C[C@@H]1S(N)(=O)=O**

| conformer | shape | energy above the lowest (eV) |
| --- | --- | --- |
| 1 | C1-O2-C3-C4 -76°; C4-C5-C6-C7 74°; C10-C11-C12-O13 31°; C11-C12-C14-C15 -172°; C19-C20-S21-N22 61° | 0.000 |
| 2 | C1-O2-C3-C4 -80°; C4-C5-C6-C7 65°; C10-C11-C12-O13 152°; C11-C12-C14-C15 -160°; C19-C20-S21-N22 -48°; hydrogen bond N22-H···O2 2.23 Å | 0.007 |
| 3 | C1-O2-C3-C4 -79°; C4-C5-C6-C7 -166°; C10-C11-C12-O13 32°; C11-C12-C14-C15 -168°; C19-C20-S21-N22 61° | 0.046 |
| 4 | C1-O2-C3-C4 -96°; C4-C5-C6-C7 75°; C10-C11-C12-O13 59°; C11-C12-C14-C15 -176°; C19-C20-S21-N22 167° | 0.064 |
| 5 | C1-O2-C3-C4 -89°; C4-C5-C6-C7 -51°; C10-C11-C12-O13 14°; C11-C12-C14-C15 -170°; C19-C20-S21-N22 -54°; hydrogen bond N22-H···O2 2.12 Å | 0.123 |

**COc1ccc([C@@H]2O[C@H]2CCO)cc1**

| conformer | shape | energy above the lowest (eV) |
| --- | --- | --- |
| 1 | C1-O2-C3-C4 0°; C5-C6-C7-O8 -156°; O8-C9-C10-C11 -63°; C9-C10-C11-O12 71°; C10-C11-O12-H26 -43°; hydrogen bond O12-H···O8 2.08 Å | 0.000 |
| 2 | C1-O2-C3-C4 -1°; C5-C6-C7-O8 -161°; O8-C9-C10-C11 162°; C9-C10-C11-O12 -63°; C10-C11-O12-H26 65° | 0.055 |
| 3 | C1-O2-C3-C4 0°; C5-C6-C7-O8 19°; O8-C9-C10-C11 162°; C9-C10-C11-O12 -64°; C10-C11-O12-H26 66° | 0.057 |
| 4 | C1-O2-C3-C4 179°; C5-C6-C7-O8 -165°; O8-C9-C10-C11 162°; C9-C10-C11-O12 -64°; C10-C11-O12-H26 178° | 0.066 |
| 5 | C1-O2-C3-C4 1°; C5-C6-C7-O8 17°; O8-C9-C10-C11 48°; C9-C10-C11-O12 76°; C10-C11-O12-H26 179° | 0.069 |